Geometry (computed, isolated molecules, Å, at the energy minimum)

21
C6H7N5O3
C -0.5755 0.0170 -1.1559
C -2.0622 1.1216 -2.6015
O -1.7514 0.9917 1.4010
O 3.0663 -1.1124 3.0289
C 0.3796 1.1882 0.8493
H 2.2761 -2.4931 1.2705
N -0.5641 1.7117 1.5311
N -0.7401 -1.0393 -1.9400
H 3.1956 -0.3766 3.6324
N 2.1570 -0.6064 2.1117
C 0.9119 -1.1950 0.1649
H -2.8469 0.3834 -2.4622
H -2.4767 2.1212 -2.6568
O -1.1956 1.1480 -1.4601
N -0.0859 -2.1660 -1.6730
C 1.8537 -1.4941 1.2456
C 0.2469 0.0025 -0.0197
N 0.7324 -2.2527 -0.6649
H -1.5024 0.8830 -3.5014
H -2.3570 1.4916 1.9527
H 1.3381 1.6757 0.9474
SMILES: COc1nnnc(/C=N/O)c1/C=N\O